Computed bond lengths and angles of CC(C)(C)[C@H](C(=O)N[C@@H]1CCNN1)C(F)(F)OC(F)(F)F (isolated molecules, atoms numbered as in the SMILES, hydrogens last)

| bond | length (Å) |
| --- | --- |
| C1-C2 | 1.532 |
| C2-C3 | 1.530 |
| C2-C4 | 1.530 |
| C2-C5 | 1.561 |
| C5-C6 | 1.533 |
| C6=O7 | 1.222 |
| C6-N8 | 1.348 |
| N8-C9 | 1.455 |
| C9-C10 | 1.540 |
| C10-C11 | 1.529 |
| C11-N12 | 1.466 |
| N12-N13 | 1.434 |
| C5-C14 | 1.520 |
| C14-F15 | 1.344 |
| C14-F16 | 1.349 |
| C14-O17 | 1.395 |
| O17-C18 | 1.368 |
| C18-F19 | 1.321 |
| C18-F20 | 1.325 |
| C18-F21 | 1.320 |
| N13-C9 | 1.468 |

| angle | value (degrees) |
| --- | --- |
| C1-C2-C3 | 108.0 |
| C1-C2-C4 | 108.3 |
| C1-C2-C5 | 106.9 |
| C3-C2-C4 | 108.8 |
| C3-C2-C5 | 111.2 |
| C4-C2-C5 | 113.4 |
| C2-C5-C6 | 112.3 |
| C2-C5-C14 | 117.4 |
| C6-C5-C14 | 111.8 |
| C5-C6-O7 | 120.1 |
| C5-C6-N8 | 117.9 |
| O7-C6-N8 | 122.0 |
| C6-N8-C9 | 120.7 |
| N8-C9-C10 | 112.7 |